**Computed conformers (gas phase, atoms numbered as in the SMILES, hydrogens last, ±0.004 eV)**

CC[C@@H]1C[C@H](C)OC1=O:

{"conformer": "1", "shape": "C1-C2-C3-C4 -66°", "energy_above_the_lowest_ev": 0.000}
{"conformer": "2", "shape": "C1-C2-C3-C4 57°", "energy_above_the_lowest_ev": 0.017}
{"conformer": "3", "shape": "C1-C2-C3-C4 -168°", "energy_above_the_lowest_ev": 0.026}

CCc1cccc(/C=C/P(C)C)c1:

{"conformer": "1", "shape": "C1-C2-C3-C4 98°; C6-C7-C8-C9 -2°; C8-C9-P10-C11 -131°", "energy_above_the_lowest_ev": 0.000}
{"conformer": "2", "shape": "C1-C2-C3-C4 86°; C6-C7-C8-C9 -169°; C8-C9-P10-C11 -128°", "energy_above_the_lowest_ev": 0.000}
{"conformer": "3", "shape": "C1-C2-C3-C4 94°; C6-C7-C8-C9 175°; C8-C9-P10-C11 122°", "energy_above_the_lowest_ev": 0.015}
{"conformer": "4", "shape": "C1-C2-C3-C4 95°; C6-C7-C8-C9 0°; C8-C9-P10-C11 121°", "energy_above_the_lowest_ev": 0.016}
{"conformer": "5", "shape": "C1-C2-C3-C4 83°; C6-C7-C8-C9 -14°; C8-C9-P10-C11 -22°", "energy_above_the_lowest_ev": 0.021}

CCc1cccc(/C=C\P(C)C)c1:

{"conformer": "1", "shape": "C1-C2-C3-C4 107°; C6-C7-C8-C9 -148°; C8-C9-P10-C11 158°", "energy_above_the_lowest_ev": 0.000}
{"conformer": "2", "shape": "C1-C2-C3-C4 -89°; C6-C7-C8-C9 -155°; C8-C9-P10-C11 61°", "energy_above_the_lowest_ev": 0.010}
{"conformer": "3", "shape": "C1-C2-C3-C4 -87°; C6-C7-C8-C9 30°; C8-C9-P10-C11 59°", "energy_above_the_lowest_ev": 0.019}
{"conformer": "4", "shape": "C1-C2-C3-C4 90°; C6-C7-C8-C9 29°; C8-C9-P10-C11 161°", "energy_above_the_lowest_ev": 0.021}